Computed conformers (isolated molecules, atoms numbered as in the SMILES, hydrogens last, ±0.1 kcal/mol)

CC#C/C=C/C=C/C=C/C=O

| conformer | shape | ΔE (kcal/mol) |
| --- | --- | --- |
| 1 | C4-C5-C6-C7 -180°; C6-C7-C8-C9 180°; C8-C9-C10-O11 -180° | 0.00 |
| 2 | C4-C5-C6-C7 180°; C6-C7-C8-C9 180°; C8-C9-C10-O11 0° | 1.76 |
| 3 | C4-C5-C6-C7 -180°; C6-C7-C8-C9 12°; C8-C9-C10-O11 -180° | 3.00 |
| 4 | C4-C5-C6-C7 179°; C6-C7-C8-C9 -17°; C8-C9-C10-O11 0° | 5.05 |
| 5 | C4-C5-C6-C7 -27°; C6-C7-C8-C9 -20°; C8-C9-C10-O11 -179° | 6.43 |

COC(=O)[C@H]1CCC=C[C@H]1CN

| conformer | shape | ΔE (kcal/mol) |
| --- | --- | --- |
| 1 | C1-O2-C3-O4 -6°; O2-C3-C5-C6 155°; C9-C10-C11-N12 -166°; C10-C11-N12-H26 149°; hydrogen bond N12-H···O4 2.28 Å | 0.00 |
| 2 | C1-O2-C3-O4 -1°; O2-C3-C5-C6 160°; C9-C10-C11-N12 66°; C10-C11-N12-H26 -50° | 0.11 |
| 3 | C1-O2-C3-O4 -1°; O2-C3-C5-C6 172°; C9-C10-C11-N12 -63°; C10-C11-N12-H26 -72° | 0.91 |
| 4 | C1-O2-C3-O4 1°; O2-C3-C5-C6 -41°; C9-C10-C11-N12 -175°; C10-C11-N12-H26 -79°; hydrogen bond N12-H···O4 2.26 Å | 1.20 |
| 5 | C1-O2-C3-O4 1°; O2-C3-C5-C6 -27°; C9-C10-C11-N12 64°; C10-C11-N12-H26 68° | 1.25 |

COCCC(=O)N=[N+]=[N-]

| conformer | shape | ΔE (kcal/mol) |
| --- | --- | --- |
| 1 | C1-O2-C3-C4 174°; O2-C3-C4-C5 -69°; C3-C4-C5-O6 -36°; C4-C5-N7-N8 178° | 0.00 |
| 2 | C1-O2-C3-C4 180°; O2-C3-C4-C5 -180°; C3-C4-C5-O6 -1°; C4-C5-N7-N8 180° | 0.17 |
| 3 | C1-O2-C3-C4 -177°; O2-C3-C4-C5 59°; C3-C4-C5-O6 -131°; C4-C5-N7-N8 -180° | 0.31 |
| 4 | C1-O2-C3-C4 67°; O2-C3-C4-C5 48°; C3-C4-C5-O6 -115°; C4-C5-N7-N8 -176° | 1.02 |
| 5 | C1-O2-C3-C4 79°; O2-C3-C4-C5 178°; C3-C4-C5-O6 4°; C4-C5-N7-N8 -180° | 1.72 |

16
COCCC(=O)N=[N+]=[N-] conformer 1, 0.00 kcal/mol
C -1.50 -1.15 -1.82
O -0.62 -1.00 -0.74
C 0.45 -0.14 -1.05
C 1.26 0.06 0.21
C 0.48 0.86 1.22
O -0.26 1.77 0.95
N 0.76 0.43 2.55
N 0.15 1.12 3.40
N -0.37 1.69 4.22
H -0.99 -1.58 -2.69
H -2.30 -1.82 -1.51
H -1.94 -0.19 -2.11
H 1.08 -0.59 -1.84
H 0.08 0.82 -1.42
H 1.54 -0.90 0.64
H 2.17 0.61 -0.01

16
COCCC(=O)N=[N+]=[N-] conformer 2, 0.17 kcal/mol
C 0.88 2.50 -1.49
O 0.35 1.19 -1.50
C 0.26 0.67 -0.19
C -0.32 -0.72 -0.31
C -0.47 -1.38 1.03
O -0.15 -0.89 2.09
N -1.03 -2.69 0.91
N -1.15 -3.25 2.02
N -1.30 -3.82 2.97
H 1.89 2.51 -1.07
H 0.92 2.83 -2.52
H 0.25 3.17 -0.91
H -0.38 1.30 0.43
H 1.25 0.63 0.28
H -1.30 -0.70 -0.79
H 0.31 -1.35 -0.94

16
COCCC(=O)N=[N+]=[N-] conformer 3, 0.31 kcal/mol
C -2.01 1.11 0.91
O -1.22 0.48 -0.07
C -0.67 -0.73 0.40
C 0.20 -1.29 -0.70
C 1.31 -0.35 -1.09
O 1.58 -0.03 -2.22
N 2.03 0.11 0.05
N 2.95 0.90 -0.27
N 3.79 1.62 -0.47
H -2.84 0.47 1.22
H -1.41 1.37 1.79
H -2.41 2.02 0.47
H -0.09 -0.55 1.30
H -1.47 -1.44 0.64
H 0.66 -2.22 -0.36
H -0.38 -1.49 -1.59

16
COCCC(=O)N=[N+]=[N-] conformer 4, 1.02 kcal/mol
C -0.88 0.89 -1.82
O 0.35 0.30 -1.42
C 0.91 0.89 -0.28
C 0.09 0.65 0.98
C -0.27 -0.80 1.11
O -1.38 -1.25 1.06
N 0.90 -1.60 1.28
N 0.63 -2.82 1.31
N 0.47 -3.94 1.35
H -1.68 0.67 -1.10
H -1.14 0.46 -2.78
H -0.77 1.97 -1.92
H 1.03 1.97 -0.43
H 1.90 0.45 -0.17
H -0.84 1.21 0.98
H 0.68 0.95 1.85

C=CC/C=C/Cl

| conformer | shape | ΔE (kcal/mol) |
| --- | --- | --- |
| 1 | C1-C2-C3-C4 -116°; C2-C3-C4-C5 -118° | 0.00 |
| 2 | C1-C2-C3-C4 10°; C2-C3-C4-C5 -116° | 0.04 |
| 3 | C1-C2-C3-C4 -116°; C2-C3-C4-C5 11° | 0.16 |
| 4 | C1-C2-C3-C4 121°; C2-C3-C4-C5 -120° | 0.47 |

13
C=CC/C=C/Cl conformer 1, 0.00 kcal/mol
C -1.98 -1.22 0.59
C -0.91 -0.46 0.80
C -0.37 0.54 -0.18
C 1.00 0.16 -0.65
C 2.07 0.92 -0.44
Cl 3.65 0.49 -0.97
H -2.33 -1.93 1.32
H -2.54 -1.15 -0.34
H -0.36 -0.55 1.74
H -1.05 0.59 -1.04
H -0.34 1.53 0.27
H 1.12 -0.78 -1.17
H 2.03 1.87 0.08

13
C=CC/C=C/Cl conformer 2, 0.04 kcal/mol
C 1.80 -0.64 0.41
C 1.42 0.39 -0.35
C 0.01 0.86 -0.53
C -0.97 0.22 0.40
C -1.96 -0.56 -0.02
Cl -3.09 -1.31 1.05
H 2.84 -0.92 0.48
H 1.09 -1.23 0.97
H 2.17 0.95 -0.89
H -0.02 1.94 -0.38
H -0.30 0.69 -1.56
H -0.85 0.38 1.47
H -2.14 -0.78 -1.06

13
C=CC/C=C/Cl conformer 3, 0.16 kcal/mol
C -0.52 -1.90 0.80
C 0.36 -0.93 0.58
C 0.10 0.52 0.85
C 0.10 1.39 -0.38
C 0.10 0.91 -1.62
Cl 0.10 1.94 -3.01
H -1.50 -1.69 1.20
H -0.27 -2.94 0.60
H 1.34 -1.17 0.17
H -0.86 0.63 1.36
H 0.86 0.91 1.53
H 0.10 2.46 -0.23
H 0.09 -0.14 -1.86

13
C=CC/C=C/Cl conformer 4, 0.47 kcal/mol
C 1.19 -0.66 -1.83
C 1.20 -0.41 -0.53
C 0.38 0.67 0.13
C -0.54 0.12 1.17
C -1.86 0.26 1.11
Cl -2.93 -0.39 2.30
H 1.79 -1.45 -2.26
H 0.57 -0.08 -2.51
H 1.82 -1.01 0.13
H 1.06 1.38 0.61
H -0.19 1.22 -0.62
H -0.11 -0.43 2.00
H -2.37 0.78 0.31

CCO[C@H]1O[C@@](C)(C#N)CN1[C@H](OCC)OB(O)O

| conformer | shape | ΔE (kcal/mol) |
| --- | --- | --- |
| 1 | C1-C2-O3-C4 -86°; C2-O3-C4-O5 77°; C10-N11-C12-O13 -63°; N11-C12-O13-C14 -56°; C12-O13-C14-C15 -167°; hydrogen bond O18-H···O13 2.03 Å | 0.00 |
| 2 | C1-C2-O3-C4 179°; C2-O3-C4-O5 65°; C10-N11-C12-O13 42°; N11-C12-O13-C14 166°; C12-O13-C14-C15 -176°; hydrogen bond O18-H···N11 1.96 Å | 0.98 |
| 3 | C1-C2-O3-C4 -178°; C2-O3-C4-O5 174°; C10-N11-C12-O13 178°; N11-C12-O13-C14 163°; C12-O13-C14-C15 -88°; hydrogen bond O19-H···O13 2.01 Å | 1.19 |
| 4 | C1-C2-O3-C4 -177°; C2-O3-C4-O5 172°; C10-N11-C12-O13 71°; N11-C12-O13-C14 56°; C12-O13-C14-C15 64°; hydrogen bond O19-H···O13 1.97 Å | 1.35 |
| 5 | C1-C2-O3-C4 -172°; C2-O3-C4-O5 172°; C10-N11-C12-O13 -168°; N11-C12-O13-C14 -70°; C12-O13-C14-C15 177°; hydrogen bond O18-H···N11 1.93 Å | 3.15 |

C[C@]1(Cl)c2nn[nH]c2[C@H](C(N)=O)[C@H]1N

| conformer | shape | ΔE (kcal/mol) |
| --- | --- | --- |
| 1 | C8-C9-C10-N11 -158°; C9-C10-N11-H20 -179°; C9-C13-N14-H23 74°; hydrogen bond N11-H···N14 2.19 Å | 0.00 |
| 2 | C8-C9-C10-N11 179°; C9-C10-N11-H20 -16°; C9-C13-N14-H23 -69° | 6.03 |
| 3 | C8-C9-C10-N11 77°; C9-C10-N11-H20 173°; C9-C13-N14-H23 -66° | 7.16 |